Conformers (computed, gas phase, atoms numbered as in the SMILES, hydrogens last, from a machine-learned potential, ±0.004 eV)

CC(=O)C/C=C/C=N\S:

conformer,shape,ΔE (eV)
1,C1-C2-C4-C5 -170°; C2-C4-C5-C6 129°; C5-C6-C7-N8 180°; C7-N8-S9-H18 179°,0.000
2,C1-C2-C4-C5 90°; C2-C4-C5-C6 -114°; C5-C6-C7-N8 180°; C7-N8-S9-H18 180°,0.010
3,C1-C2-C4-C5 -111°; C2-C4-C5-C6 123°; C5-C6-C7-N8 -179°; C7-N8-S9-H18 -179°,0.018
4,C1-C2-C4-C5 45°; C2-C4-C5-C6 111°; C5-C6-C7-N8 179°; C7-N8-S9-H18 -180°,0.040
5,C1-C2-C4-C5 -82°; C2-C4-C5-C6 -14°; C5-C6-C7-N8 -177°; C7-N8-S9-H18 -180°,0.056

18
CC(=O)C/C=C/C=N\S conformer 1, 0.000 eV
C -2.592 -1.589 -1.608
C -2.017 -0.727 -0.515
O -2.513 -0.662 0.586
C -0.778 0.074 -0.884
C -0.123 0.714 0.291
C 1.183 0.611 0.568
C 1.768 1.265 1.728
N 2.993 1.251 2.115
S 4.113 0.366 1.191
H -3.542 -2.005 -1.289
H -2.719 -1.012 -2.523
H -1.896 -2.399 -1.831
H -0.081 -0.565 -1.429
H -1.111 0.838 -1.596
H -0.765 1.281 0.955
H 1.833 0.031 -0.079
H 1.094 1.841 2.357
H 5.152 0.686 1.964

18
CC(=O)C/C=C/C=N\S conformer 2, 0.010 eV
C -1.546 1.021 -1.985
C -2.042 1.001 -0.566
O -2.694 1.900 -0.086
C -1.645 -0.208 0.274
C -0.351 0.094 0.964
C 0.802 -0.543 0.722
C 2.035 -0.178 1.400
N 3.200 -0.703 1.264
S 3.370 -1.993 0.169
H -1.735 1.989 -2.437
H -2.061 0.244 -2.552
H -0.481 0.789 -2.012
H -2.435 -0.371 1.006
H -1.536 -1.092 -0.354
H -0.369 0.908 1.682
H 0.830 -1.357 0.006
H 1.981 0.642 2.112
H 4.676 -2.142 0.394

18
CC(=O)C/C=C/C=N\S conformer 3, 0.018 eV
C 1.626 0.202 -2.513
C 0.866 1.246 -1.745
O 0.199 2.099 -2.283
C 0.941 1.175 -0.223
C -0.394 0.786 0.325
C -0.609 -0.282 1.104
C -1.938 -0.603 1.601
N -2.288 -1.575 2.364
S -1.085 -2.657 2.888
H 1.459 0.323 -3.578
H 2.690 0.288 -2.289
H 1.310 -0.792 -2.192
H 1.709 0.476 0.104
H 1.203 2.177 0.124
H -1.228 1.420 0.042
H 0.218 -0.923 1.387
H -2.747 0.057 1.299
H -1.934 -3.416 3.584

18
CC(=O)C/C=C/C=N\S conformer 4, 0.040 eV
C 2.546 0.098 1.282
C 1.930 -1.137 0.680
O 2.594 -1.977 0.118
C 0.422 -1.309 0.819
C -0.356 -0.065 0.533
C -1.146 0.093 -0.538
C -1.871 1.332 -0.770
N -2.650 1.627 -1.747
S -2.906 0.458 -2.953
H 2.197 0.241 2.306
H 3.627 0.015 1.261
H 2.236 0.973 0.709
H 0.123 -2.123 0.163
H 0.243 -1.622 1.853
H -0.263 0.759 1.234
H -1.255 -0.715 -1.253
H -1.747 2.118 -0.029
H -3.723 1.234 -3.668

CC(=O)C/C=C/C=N\c1ccncc1:

conformer,shape,ΔE (eV)
1,C1-C2-C4-C5 166°; C2-C4-C5-C6 -129°; C5-C6-C7-N8 180°; C7-N8-C9-C10 -99°,0.000
2,C1-C2-C4-C5 170°; C2-C4-C5-C6 -128°; C5-C6-C7-N8 -180°; C7-N8-C9-C10 -86°,0.001
3,C1-C2-C4-C5 -173°; C2-C4-C5-C6 130°; C5-C6-C7-N8 179°; C7-N8-C9-C10 106°,0.001
4,C1-C2-C4-C5 -93°; C2-C4-C5-C6 114°; C5-C6-C7-N8 180°; C7-N8-C9-C10 -97°,0.018
5,C1-C2-C4-C5 48°; C2-C4-C5-C6 110°; C5-C6-C7-N8 179°; C7-N8-C9-C10 85°,0.054

CC(=O)C/C=C\C=N\c1ccncc1:

conformer,shape,ΔE (eV)
1,C1-C2-C4-C5 80°; C2-C4-C5-C6 75°; C5-C6-C7-N8 -173°; C7-N8-C9-C10 142°,0.000
2,C1-C2-C4-C5 -157°; C2-C4-C5-C6 -70°; C5-C6-C7-N8 177°; C7-N8-C9-C10 48°,0.019
3,C1-C2-C4-C5 172°; C2-C4-C5-C6 -142°; C5-C6-C7-N8 179°; C7-N8-C9-C10 -48°,0.028
4,C1-C2-C4-C5 170°; C2-C4-C5-C6 -152°; C5-C6-C7-N8 -179°; C7-N8-C9-C10 -49°,0.028
5,C1-C2-C4-C5 86°; C2-C4-C5-C6 -106°; C5-C6-C7-N8 177°; C7-N8-C9-C10 134°,0.031

CC(=O)C/N=C/C=C/OC(F)(F)F:

conformer,shape,ΔE (eV)
1,C1-C2-C4-N5 30°; C2-C4-N5-C6 125°; N5-C6-C7-C8 179°; C7-C8-O9-C10 -179°; C8-O9-C10-F11 -179°,0.000
2,C1-C2-C4-N5 35°; C2-C4-N5-C6 127°; N5-C6-C7-C8 -178°; C7-C8-O9-C10 -174°; C8-O9-C10-F11 -178°,0.002
3,C1-C2-C4-N5 154°; C2-C4-N5-C6 76°; N5-C6-C7-C8 180°; C7-C8-O9-C10 -176°; C8-O9-C10-F11 60°,0.043
4,C1-C2-C4-N5 31°; C2-C4-N5-C6 127°; N5-C6-C7-C8 -179°; C7-C8-O9-C10 2°; C8-O9-C10-F11 179°,0.047

CC(=O)C/N=C/C=C\OC(F)(F)F:

conformer,shape,ΔE (eV)
1,C1-C2-C4-N5 30°; C2-C4-N5-C6 126°; N5-C6-C7-C8 180°; C7-C8-O9-C10 -177°; C8-O9-C10-F11 60°,0.000
2,C1-C2-C4-N5 -31°; C2-C4-N5-C6 -127°; N5-C6-C7-C8 -180°; C7-C8-O9-C10 -178°; C8-O9-C10-F11 61°,0.000

CC(=O)C/N=C\C=C/OC(F)(F)F:

conformer,shape,ΔE (eV)
1,C1-C2-C4-N5 -66°; C2-C4-N5-C6 -83°; N5-C6-C7-C8 -176°; C7-C8-O9-C10 -176°; C8-O9-C10-F11 60°,0.000
2,C1-C2-C4-N5 68°; C2-C4-N5-C6 85°; N5-C6-C7-C8 174°; C7-C8-O9-C10 177°; C8-O9-C10-F11 59°,0.000
3,C1-C2-C4-N5 63°; C2-C4-N5-C6 83°; N5-C6-C7-C8 176°; C7-C8-O9-C10 179°; C8-O9-C10-F11 61°,0.001
4,C1-C2-C4-N5 21°; C2-C4-N5-C6 172°; N5-C6-C7-C8 -178°; C7-C8-O9-C10 -175°; C8-O9-C10-F11 61°,0.005